## Effects of one substituent (computed, isolated molecules, 298.15 K, ±0.02 eV)

### Bond dissociation enthalpy

substituent: molecule | product | bond dissociation enthalpy (eV)
bromo: NC(=O)CC(O)CBr | NC(=O)C[C](O)CBr + [H] | 3.824
dimethylamino: CN(C)CC(O)CC(N)=O | CN(C)C[C](O)CC(N)=O + [H] | 4.013
tert-butyl: CC(C)(C)CC(O)CC(N)=O | CC(C)(C)C[C](O)CC(N)=O + [H] | 4.014
isopropyl: CC(C)CC(O)CC(N)=O | CC(C)C[C](O)CC(N)=O + [H] | 4.016
fluoro: NC(=O)CC(O)CF | NC(=O)C[C](O)CF + [H] | 4.016
acetamido: CC(=O)NCC(O)CC(N)=O | CC(=O)NC[C](O)CC(N)=O + [H] | 4.020
vinyl: C=CCC(O)CC(N)=O | C=CC[C](O)CC(N)=O + [H] | 4.037
acetoxy: CC(=O)OCC(O)CC(N)=O | CC(=O)OC[C](O)CC(N)=O + [H] | 4.044
methyl: CCC(O)CC(N)=O | CC[C](O)CC(N)=O + [H] | 4.050
cyano: N#CCC(O)CC(N)=O | N#CC[C](O)CC(N)=O + [H] | 4.060
methoxycarbonyl: COC(=O)CC(O)CC(N)=O | COC(=O)C[C](O)CC(N)=O + [H] | 4.060
hydroxymethyl: NC(=O)CC(O)CCO | NC(=O)C[C](O)CCO + [H] | 4.086

substituent: molecule | product | bond dissociation enthalpy (eV)
H: CCC(C)OS(=O)(=O)O | C[CH]C(C)OS(=O)(=O)O + [H] | 4.318
methylsulfonyl: CC(CCS(C)(=O)=O)OS(=O)(=O)O | CC([CH]CS(C)(=O)=O)OS(=O)(=O)O + [H] | 4.324
acetyl: CC(=O)CCC(C)OS(=O)(=O)O | CC(=O)C[CH]C(C)OS(=O)(=O)O + [H] | 4.330
methoxy: COCCC(C)OS(=O)(=O)O | COC[CH]C(C)OS(=O)(=O)O + [H] | 4.346
vinyl: C=CCCC(C)OS(=O)(=O)O | C=CC[CH]C(C)OS(=O)(=O)O + [H] | 4.352
hydroxy: CC(CCO)OS(=O)(=O)O | CC([CH]CO)OS(=O)(=O)O + [H] | 4.370
carboxy: CC(CCC(=O)O)OS(=O)(=O)O | CC([CH]CC(=O)O)OS(=O)(=O)O + [H] | 4.374
nitro: CC(CC[N+](=O)[O-])OS(=O)(=O)O | CC([CH]C[N+](=O)[O-])OS(=O)(=O)O + [H] | 4.386

### Proton affinity

substituent: molecule | product | proton affinity (eV)
bromo: N#Cc1ccc(PCBr)cc1 | N#Cc1ccc([PH2+]CBr)cc1 | 8.857
cyanomethyl: N#CCCPc1ccc(C#N)cc1 | N#CCC[PH2+]c1ccc(C#N)cc1 | 8.985
propynyl: CC#CCPc1ccc(C#N)cc1 | CC#CC[PH2+]c1ccc(C#N)cc1 | 9.157
H: CPc1ccc(C#N)cc1 | C[PH2+]c1ccc(C#N)cc1 | 9.158
propargyl: C#CCCPc1ccc(C#N)cc1 | C#CCC[PH2+]c1ccc(C#N)cc1 | 9.233
hydroxymethyl: N#Cc1ccc(PCCO)cc1 | N#Cc1ccc([PH2+]CCO)cc1 | 9.376